## Vibrations (computed, isolated molecules, harmonic)

### FC[SiH2]F, CH4F2Si

Vibrational wavenumbers, cm⁻¹: 81, 154, 309, 506, 728, 738, 870, 874, 925, 987, 1041, 1242, 1330, 1481, 2292, 2298, 3053, 3110
Zero-point energy: 31.5 kcal/mol
Entropy at 298.15 K (vibrations below 60 cm^-1 counted as 60): 310.0 J/(mol K)
Rotational constants (GHz): 18.652, 2.909, 2.635

### O=C(/C=C/[C@H]1CO1)OCCCO, C8H12O4

Vibrational wavenumbers, cm⁻¹: 26, 62, 80, 104, 126, 149, 185, 186, 247, 291, 338, 374, 422, 432, 528, 562, 574, 686, 732, 800, 843, 849, 870, 886, 893, 958, 993, 1007, 1025, 1086, 1097, 1115, 1137, 1155, 1164, 1193, 1220, 1256, 1272, 1275, 1314, 1322, 1333, 1400, 1404, 1425, 1432, 1441, 1471, 1508, 1517, 1528, 1696, 1762, 3017, 3041, 3087, 3094, 3100, 3113, 3149, 3149, 3189, 3199, 3211, 3761
Zero-point energy: 124.2 kcal/mol
Entropy at 298.15 K (vibrations below 60 cm^-1 counted as 60): 463.3 J/(mol K)
Rotational constants (GHz): 2.218, 0.361, 0.347